## Conformers (computed, isolated molecules, atoms numbered as in the SMILES, hydrogens last, ±0.004 eV)

### C=C[C@H](S)C[C@H](C=C)[N+](=O)[O-]

conformer: shape, energy above the lowest (eV)
1: C1-C2-C3-S4 -119°; C2-C3-S4-H16 58°; C2-C3-C5-C6 -175°; C3-C5-C6-C7 178°; C5-C6-C7-C8 123°, 0.000
2: C1-C2-C3-S4 -116°; C2-C3-S4-H16 -56°; C2-C3-C5-C6 -174°; C3-C5-C6-C7 179°; C5-C6-C7-C8 122°, 0.013
3: C1-C2-C3-S4 0°; C2-C3-S4-H16 -61°; C2-C3-C5-C6 -168°; C3-C5-C6-C7 180°; C5-C6-C7-C8 122°, 0.022
4: C1-C2-C3-S4 -120°; C2-C3-S4-H16 59°; C2-C3-C5-C6 -176°; C3-C5-C6-C7 -178°; C5-C6-C7-C8 0°, 0.040
5: C1-C2-C3-S4 -117°; C2-C3-S4-H16 -60°; C2-C3-C5-C6 -67°; C3-C5-C6-C7 -171°; C5-C6-C7-C8 121°, 0.050

### C=C[C@H](S)C[C@@H](C=C)[N+](=O)[O-]

1: C1-C2-C3-S4 122°; C2-C3-S4-H16 -58°; C2-C3-C5-C6 -176°; C3-C5-C6-C7 62°; C5-C6-C7-C8 -120°, 0.000
2: C1-C2-C3-S4 -122°; C2-C3-S4-H16 -63°; C2-C3-C5-C6 -62°; C3-C5-C6-C7 -178°; C5-C6-C7-C8 -121°, 0.007
3: C1-C2-C3-S4 -122°; C2-C3-S4-H16 53°; C2-C3-C5-C6 -62°; C3-C5-C6-C7 177°; C5-C6-C7-C8 0°, 0.022
4: C1-C2-C3-S4 -117°; C2-C3-S4-H16 -65°; C2-C3-C5-C6 -177°; C3-C5-C6-C7 63°; C5-C6-C7-C8 -119°, 0.022
5: C1-C2-C3-S4 0°; C2-C3-S4-H16 -65°; C2-C3-C5-C6 -171°; C3-C5-C6-C7 63°; C5-C6-C7-C8 -119°, 0.032

### C=C[C@H](S)C[C@H](C=C)c1ccc(C#N)cc1

1: C1-C2-C3-S4 -118°; C2-C3-S4-H21 52°; C2-C3-C5-C6 -178°; C3-C5-C6-C7 179°; C5-C6-C7-C8 114°, 0.000
2: C1-C2-C3-S4 -118°; C2-C3-S4-H21 53°; C2-C3-C5-C6 -66°; C3-C5-C6-C7 -66°; C5-C6-C7-C8 118°, 0.018
3: C1-C2-C3-S4 -116°; C2-C3-S4-H21 -66°; C2-C3-C5-C6 -176°; C3-C5-C6-C7 -179°; C5-C6-C7-C8 -2°, 0.020
4: C1-C2-C3-S4 1°; C2-C3-S4-H21 -67°; C2-C3-C5-C6 -171°; C3-C5-C6-C7 -178°; C5-C6-C7-C8 -2°, 0.035
5: C1-C2-C3-S4 -115°; C2-C3-S4-H21 -67°; C2-C3-C5-C6 -64°; C3-C5-C6-C7 -65°; C5-C6-C7-C8 117°, 0.046

### C=C[C@H](S)C[C@@H](C=C)c1cccs1

1: C1-C2-C3-S4 -118°; C2-C3-S4-H18 53°; C2-C3-C5-C6 -66°; C3-C5-C6-C7 176°; C5-C6-C7-C8 3°, 0.000
2: C1-C2-C3-S4 112°; C2-C3-S4-H18 -56°; C2-C3-C5-C6 -67°; C3-C5-C6-C7 179°; C5-C6-C7-C8 3°, 0.030
3: C1-C2-C3-S4 -117°; C2-C3-S4-H18 53°; C2-C3-C5-C6 -176°; C3-C5-C6-C7 61°; C5-C6-C7-C8 -114°, 0.034
4: C1-C2-C3-S4 -118°; C2-C3-S4-H18 -171°; C2-C3-C5-C6 -66°; C3-C5-C6-C7 175°; C5-C6-C7-C8 -116°, 0.037
5: C1-C2-C3-S4 121°; C2-C3-S4-H18 -57°; C2-C3-C5-C6 -174°; C3-C5-C6-C7 61°; C5-C6-C7-C8 -115°, 0.041

### C=C[C@H](S)C[C@H](C=C)c1ccncc1

1: C1-C2-C3-S4 -119°; C2-C3-S4-H19 53°; C2-C3-C5-C6 -178°; C3-C5-C6-C7 -179°; C5-C6-C7-C8 -2°, 0.000
2: C1-C2-C3-S4 122°; C2-C3-S4-H19 -57°; C2-C3-C5-C6 -176°; C3-C5-C6-C7 -179°; C5-C6-C7-C8 -2°, 0.017
3: C1-C2-C3-S4 -118°; C2-C3-S4-H19 54°; C2-C3-C5-C6 -66°; C3-C5-C6-C7 -66°; C5-C6-C7-C8 118°, 0.023
4: C1-C2-C3-S4 -116°; C2-C3-S4-H19 -66°; C2-C3-C5-C6 -175°; C3-C5-C6-C7 -179°; C5-C6-C7-C8 -2°, 0.032
5: C1-C2-C3-S4 118°; C2-C3-S4-H19 151°; C2-C3-C5-C6 -176°; C3-C5-C6-C7 179°; C5-C6-C7-C8 -3°, 0.069

### C=C[C@H](C#CC)C[C@H]([SiH3])C=C

1: C1-C2-C3-C4 3°; C2-C3-C7-C8 -172°; C3-C7-C8-Si9 -172°; C7-C8-C10-C11 -126°, 0.000
2: C1-C2-C3-C4 4°; C2-C3-C7-C8 -172°; C3-C7-C8-Si9 -169°; C7-C8-C10-C11 21°, 0.023
3: C1-C2-C3-C4 126°; C2-C3-C7-C8 -176°; C3-C7-C8-Si9 -174°; C7-C8-C10-C11 -127°, 0.050
4: C1-C2-C3-C4 -121°; C2-C3-C7-C8 -61°; C3-C7-C8-Si9 -66°; C7-C8-C10-C11 15°, 0.064
5: C1-C2-C3-C4 -121°; C2-C3-C7-C8 -60°; C3-C7-C8-Si9 -64°; C7-C8-C10-C11 -129°, 0.078